Vibrations, computed (isolated molecules, harmonic):

**CC(C)(C)c1cc(F)cc(S)c1, C10H13FS**

Vibrational wavenumbers, cm⁻¹: 39, 94, 107, 154, 188, 232, 236, 240, 275, 290, 321, 334, 340, 391, 393, 440, 513, 531, 548, 568, 623, 707, 790, 855, 875, 882, 891, 932, 948, 957, 964, 977, 1018, 1051, 1055, 1130, 1145, 1240, 1247, 1248, 1277, 1322, 1339, 1402, 1402, 1431, 1463, 1488, 1488, 1490, 1496, 1512, 1514, 1528, 1632, 1649, 2720, 3030, 3031, 3035, 3106, 3107, 3111, 3113, 3117, 3119, 3184, 3210, 3232
Zero-point energy: 5.537 eV
Entropy at 298.15 K (vibrations below 60 cm^-1 counted as 60): 458.3 J/(mol K)
Rotational constants (GHz): 1.020, 0.584, 0.404

**CC(C)(C)c1cc(S)cc(S(C)(=O)=O)c1, C11H16O2S2**

Vibrational wavenumbers, cm⁻¹: 29, 38, 77, 111, 132, 136, 150, 190, 211, 232, 250, 256, 270, 287, 300, 324, 339, 346, 366, 387, 389, 462, 468, 510, 534, 546, 568, 618, 708, 764, 786, 832, 887, 896, 912, 926, 945, 948, 957, 964, 975, 979, 1011, 1049, 1055, 1134, 1155, 1167, 1195, 1245, 1247, 1291, 1313, 1336, 1351, 1378, 1401, 1403, 1432, 1445, 1458, 1463, 1471, 1488, 1491, 1497, 1512, 1514, 1527, 1614, 1634, 2718, 3030, 3031, 3035, 3059, 3107, 3108, 3110, 3114, 3116, 3120, 3165, 3175, 3200, 3201, 3203
Zero-point energy: 6.805 eV
Entropy at 298.15 K (vibrations below 60 cm^-1 counted as 60): 536.2 J/(mol K)
Rotational constants (GHz): 0.550, 0.364, 0.243

**CC(C)c1cc(C#N)cc(C=O)c1, C11H11NO**

Vibrational wavenumbers, cm⁻¹: 29, 82, 116, 120, 133, 158, 229, 239, 250, 278, 302, 320, 402, 418, 443, 470, 548, 556, 604, 630, 706, 711, 865, 902, 926, 936, 950, 953, 976, 977, 1014, 1021, 1101, 1142, 1158, 1178, 1208, 1278, 1306, 1343, 1351, 1376, 1406, 1412, 1426, 1470, 1491, 1493, 1499, 1512, 1517, 1641, 1647, 1759, 2282, 2942, 3035, 3036, 3041, 3111, 3116, 3119, 3121, 3189, 3190, 3190
Zero-point energy: 5.229 eV
Entropy at 298.15 K (vibrations below 60 cm^-1 counted as 60): 461.9 J/(mol K)
Rotational constants (GHz): 0.849, 0.640, 0.396

**CC(C)c1cc(C#N)cc(S(C)(=O)=O)c1, C11H13NO2S**

Vibrational wavenumbers, cm⁻¹: 26, 32, 75, 105, 118, 135, 152, 206, 233, 233, 255, 265, 298, 303, 318, 326, 401, 405, 448, 477, 483, 539, 558, 601, 614, 630, 707, 771, 848, 878, 916, 932, 936, 951, 958, 976, 977, 980, 1012, 1089, 1132, 1140, 1177, 1183, 1204, 1272, 1292, 1335, 1350, 1353, 1367, 1385, 1406, 1426, 1458, 1461, 1463, 1476, 1493, 1499, 1512, 1517, 1626, 1645, 2283, 3034, 3037, 3043, 3059, 3110, 3115, 3120, 3123, 3166, 3176, 3190, 3195, 3214
Zero-point energy: 6.026 eV
Entropy at 298.15 K (vibrations below 60 cm^-1 counted as 60): 516.2 J/(mol K)
Rotational constants (GHz): 0.579, 0.437, 0.280

**CC(C)c1cc(C(C)(C)C)cc(C(C)(C)C)c1, C17H28**

Vibrational wavenumbers, cm⁻¹: 28, 35, 40, 75, 126, 132, 136, 152, 230, 232, 234, 247, 258, 260, 268, 278, 308, 309, 316, 329, 336, 340, 347, 358, 377, 387, 412, 433, 465, 520, 535, 550, 598, 647, 649, 734, 780, 810, 870, 895, 912, 918, 920, 932, 945, 946, 954, 955, 956, 960, 962, 973, 1017, 1047, 1050, 1053, 1054, 1094, 1140, 1157, 1166, 1188, 1239, 1242, 1245, 1246, 1251, 1288, 1298, 1337, 1346, 1352, 1374, 1398, 1398, 1399, 1400, 1401, 1420, 1428, 1429, 1466, 1486, 1487, 1488, 1489, 1491, 1492, 1495, 1496, 1497, 1508, 1509, 1510, 1512, 1512, 1516, 1525, 1527, 1643, 1644, 3026, 3026, 3027, 3027, 3029, 3030, 3032, 3032, 3032, 3101, 3101, 3102, 3102, 3102, 3108, 3108, 3108, 3108, 3109, 3113, 3113, 3114, 3114, 3116, 3116, 3174, 3190, 3196
Zero-point energy: 11.138 eV
Entropy at 298.15 K (vibrations below 60 cm^-1 counted as 60): 583.7 J/(mol K)
Rotational constants (GHz): 0.458, 0.391, 0.244

**CCc1cc(C(N)=O)cc(-c2ccccc2)c1, C15H15NO**

Vibrational wavenumbers, cm⁻¹: 28, 48, 49, 66, 84, 133, 164, 170, 221, 263, 282, 310, 318, 376, 381, 397, 413, 474, 487, 534, 565, 586, 619, 630, 637, 662, 711, 719, 770, 780, 795, 852, 860, 900, 906, 921, 936, 946, 990, 1003, 1006, 1015, 1018, 1048, 1072, 1093, 1100, 1101, 1114, 1149, 1173, 1201, 1219, 1267, 1297, 1316, 1321, 1336, 1355, 1359, 1401, 1414, 1453, 1484, 1493, 1497, 1504, 1515, 1536, 1623, 1626, 1645, 1648, 1654, 1756, 3038, 3045, 3086, 3118, 3121, 3166, 3177, 3180, 3184, 3191, 3192, 3197, 3209, 3598, 3730
Zero-point energy: 7.193 eV
Entropy at 298.15 K (vibrations below 60 cm^-1 counted as 60): 521.7 J/(mol K)
Rotational constants (GHz): 0.640, 0.293, 0.213